Reaction energies, computed (isolated molecules, 298.15 K, ±1.8 to 5 kJ/mol)

reaction	type	heat of reaction (kJ/mol)
OCc1cc2cccc(Cc3ccccc3)c2[nH]1 + O[N+](=O)[O-] -> O=[N+]([O-])c1ccc(Cc2cccc3cc(CO)[nH]c23)cc1 + O	nitration of the aromatic ring with nitric acid	-127.9
COC(=O)CCCCCS(C)(=O)=O + O -> CO + CS(=O)(=O)CCCCCC(=O)O	hydrolysis of the C(=O)-O bond	28.3
CN(C)C1CC1C=CCF + Br -> CN(C)C1CC1CC(Br)CF	addition of hydrogen bromide to the C=C bond	-66.1
O=CN1CCCC1=O + ClCl -> O=CN1CC(Cl)CC1=O + Cl	chlorination of a saturated carbon	-119.4
NCC(=O)C(=O)CC(N)=O + CN -> CN=C(CN)C(=O)CC(N)=O + O	imine formation with methylamine	-12.2
CN(CBr)C(=O)CC(N)=O + C -> CC(=O)N(C)CBr + CC(N)=O	exchange of groups with methane	13.7
C1CCOCOCC1 + ClCl -> ClC1OCCCCCO1 + Cl	chlorination of a saturated carbon	-139.6
O=C(CF)CS + [H][H] -> OC(CF)CS	hydrogenation of the C=O bond	-78.1
CSCOC(=O)C(O)[N+](=O)[O-] + O -> CSCO + O=C(O)C(O)[N+](=O)[O-]	hydrolysis of the C(=O)-O bond	17.5
O=[N+]([O-])CC=NCS + C -> C=NCS + CC[N+](=O)[O-]	exchange of groups with methane	19.0
C=CC1CC(C(N)=O)CCC1=O + O -> C=CC1CC(C(=O)O)CCC1=O + N	hydrolysis of the C(=O)-N bond	2.5
CN(C)c1cccc2ccc(Br)cc12 + O[N+](=O)[O-] -> CN(C)c1ccc([N+](=O)[O-])c2ccc(Br)cc12 + O	nitration of the aromatic ring with nitric acid	-114.6